Relaxed molecules, calculated positions (Å). Atoms in no particular order

H1: at (-0.534, 0.408, -2.143)
C2: at (1.438, -0.288, -0.420)
H3: at (-4.579, 0.901, 0.101)
C4: at (-2.168, 0.696, -0.800)
N5: at (-3.915, 1.038, 0.843)
H6: at (2.492, -1.652, 0.967)
H7: at (-2.863, 0.960, -1.588)
C8: at (-0.855, 0.389, -1.110)
C9: at (-1.699, 0.340, 1.532)
H10: at (1.992, -0.219, -2.596)
C11: at (3.437, -0.696, -0.803)
H12: at (2.889, 0.067, 1.234)
Br13: at (4.239, -2.428, -1.238)
C14: at (2.183, -0.363, -1.544)
H15: at (-2.024, 0.323, 2.565)
H16: at (0.306, -0.232, 2.004)
C17: at (-2.608, 0.674, 0.529)
C18: at (0.062, 0.049, -0.109)
H19: at (4.259, 0.009, -0.854)
C20: at (2.585, -0.676, 0.496)
C21: at (-0.384, 0.032, 1.213)
H22: at (-4.253, 0.671, 1.717)

Bonds of each atom but hydrogen, with their lengths:
C2: C14 1.351, C18 1.450, C20 1.518
C4: H7 1.083, C8 1.384, C17 1.400
N5: H3 1.005, C17 1.393, H22 1.006
C8: H1 1.082, C4 1.384, C18 1.399
C9: H15 1.083, C17 1.394, C21 1.388
C11: Br13 1.958, C14 1.494, H19 1.084, C20 1.554
Br13: C11 1.958
C14: C2 1.351, H10 1.079, C11 1.494
C17: C4 1.400, N5 1.393, C9 1.394
C18: C2 1.450, C8 1.399, C21 1.395
C20: C2 1.518, H6 1.088, C11 1.554, H12 1.090
C21: C9 1.388, H16 1.082, C18 1.395

Double bond: C2=C14
Aromatic bonds: C4:C8, C4:C17, C8:C18, C9:C17, C9:C21, C18:C21

C11 [C@H]: H19, Br13, C20 anticlockwise seen from C14

SMILES: Nc1ccc(C2=C[C@H](Br)C2)cc1

Atoms in the order of the SMILES: N5, C17, C9, C21, C18, C2, C14, C11, Br13, C20, C8, C4


C1: at (-2.160, 2.007, 1.542)
H2: at (0.586, -2.339, -0.861)
H3: at (-0.434, -1.591, 1.237)
C4: at (0.097, -1.366, -0.836)
H5: at (2.068, 1.644, 0.982)
H6: at (-4.179, 1.648, -1.152)
C7: at (-2.717, 0.220, -0.507)
H8: at (-0.153, 1.114, -0.634)
H9: at (-1.939, 2.699, 2.342)
C10: at (-0.940, -1.379, 0.297)
H11: at (2.897, 0.418, 1.973)
O12: at (0.708, 0.988, -1.049)
H13: at (3.747, -1.683, -0.230)
C14: at (-1.461, 0.807, 1.451)
H15: at (3.402, 0.708, 0.286)
H16: at (4.170, -2.186, -1.878)
C17: at (2.557, 0.671, 0.974)
O18: at (1.642, -0.353, 0.605)
C19: at (-3.418, 1.417, -0.421)
C20: at (-3.139, 2.316, 0.604)
H21: at (-0.385, -1.218, -1.802)
H22: at (-3.681, 3.249, 0.670)
H23: at (-1.629, -2.204, 0.102)
H24: at (-2.938, -0.475, -1.307)
C25: at (1.170, -0.288, -0.709)
C26: at (-1.727, -0.102, 0.427)
H27: at (2.699, -2.810, -1.121)
S28: at (2.501, -0.539, -1.951)
C29: at (3.349, -1.942, -1.208)
H30: at (-0.689, 0.572, 2.174)

Bonds of each atom but hydrogen, with their lengths:
C1: H9 1.081, C14 1.392, C20 1.391
C4: H2 1.089, C10 1.536, H21 1.090, C25 1.526
C7: C19 1.390, H24 1.083, C26 1.399
C10: H3 1.088, C4 1.536, H23 1.092, C26 1.506
O12: H8 0.964, C25 1.399
C14: C1 1.392, C26 1.395, H30 1.083
C17: H5 1.089, H11 1.085, H15 1.090, O18 1.422
O18: C17 1.422, C25 1.398
C19: H6 1.080, C7 1.390, C20 1.392
C20: C1 1.391, C19 1.392, H22 1.081
C25: C4 1.526, O12 1.399, O18 1.398, S28 1.838
C26: C7 1.399, C10 1.506, C14 1.395
S28: C25 1.838, C29 1.800
C29: H13 1.087, H16 1.087, H27 1.088, S28 1.800

Aromatic bonds: C1:C14, C1:C20, C7:C19, C7:C26, C14:C26, C19:C20

SMILES: CO[C@](O)(CCc1ccccc1)SC

Atoms in the order of the SMILES: C17, O18, C25, O12, C4, C10, C26, C14, C1, C20, C19, C7, S28, C29


C1: at (1.316, -0.775, 2.039)
C2: at (-0.942, 1.208, -2.728)
H3: at (0.204, 2.588, 0.303)
C4: at (1.494, -2.042, 1.281)
C5: at (0.603, 0.282, 1.633)
C6: at (0.301, -2.812, 0.788)
H7: at (-1.723, 0.570, -2.343)
C8: at (1.111, -3.339, 1.939)
C9: at (-0.109, 0.414, 0.353)
C10: at (-1.436, 1.144, 0.323)
H11: at (0.959, 2.079, -2.074)
H12: at (-0.673, -2.403, 1.012)
C13: at (-0.225, 1.782, -0.281)
H14: at (1.818, -0.712, 2.998)
C15: at (-0.067, 1.943, -1.755)
H16: at (-0.483, 0.854, -3.639)
C17: at (-1.099, 2.693, -2.549)
H18: at (0.544, 1.143, 2.292)
H19: at (0.378, -3.320, -0.162)
H20: at (-0.769, 3.342, -3.346)
H21: at (-1.798, 1.544, 1.259)
H22: at (1.736, -4.202, 1.770)
H23: at (-2.204, 0.755, -0.330)
H24: at (-1.971, 3.031, -2.010)
H25: at (-0.010, -0.405, -0.344)
H26: at (2.374, -2.088, 0.652)
H27: at (0.672, -3.275, 2.923)

Bonds of each atom but hydrogen, with their lengths:
C1: C4 1.487, C5 1.338, H14 1.084
C2: H7 1.079, C15 1.501, H16 1.080, C17 1.504
C4: C1 1.487, C6 1.503, C8 1.504, H26 1.083
C5: C1 1.338, C9 1.471, H18 1.086
C6: C4 1.503, C8 1.503, H12 1.080, H19 1.080
C8: C4 1.504, C6 1.503, H22 1.079, H27 1.079
C9: C5 1.471, C10 1.515, C13 1.512, H25 1.080
C10: C9 1.515, C13 1.496, H21 1.080, H23 1.081
C13: H3 1.084, C9 1.512, C10 1.496, C15 1.491
C15: C2 1.501, H11 1.083, C13 1.491, C17 1.503
C17: C2 1.504, C15 1.503, H20 1.079, H24 1.079

Double bond: C1=C5

C1=C5 Z: C4 and C9 on the same side

SMILES: C(=C/[C@H]1C[C@@H]1C1CC1)/C1CC1

Atoms in the order of the SMILES: C1, C5, C9, C10, C13, C15, C17, C2, C4, C8, C6


H1: at (3.147, -1.398, 0.301)
C2: at (-1.313, -0.340, -0.676)
C3: at (-0.364, 0.778, -1.036)
H4: at (1.046, 1.774, 0.296)
C5: at (0.079, -0.662, -1.151)
H6: at (0.110, -1.021, -2.173)
C7: at (2.410, -0.909, -0.320)
H8: at (-0.568, 2.475, 0.233)
H9: at (2.751, -0.116, -0.973)
H10: at (0.820, -2.068, 0.382)
H11: at (-2.134, -0.597, -1.327)
C12: at (1.127, -1.269, -0.286)
C13: at (-1.567, -0.281, 0.817)
H14: at (-2.553, 0.154, 0.984)
C15: at (-0.016, 1.534, 0.227)
H16: at (-0.490, 1.335, -1.954)
C17: at (-0.468, 0.632, 1.389)
H18: at (-0.826, 1.211, 2.239)
H19: at (-1.562, -1.265, 1.288)
H20: at (0.371, 0.034, 1.738)

Bonds of each atom but hydrogen, with their lengths:
C2: C3 1.510, C5 1.506, H11 1.079, C13 1.516
C3: C2 1.510, C5 1.511, C15 1.513, H16 1.081
C5: C2 1.506, C3 1.511, H6 1.084, C12 1.488
C7: H1 1.081, H9 1.082, C12 1.333
C12: C5 1.488, C7 1.333, H10 1.086
C13: C2 1.516, H14 1.091, C17 1.539, H19 1.091
C15: C3 1.513, H4 1.091, H8 1.091, C17 1.539
C17: C13 1.539, C15 1.539, H18 1.089, H20 1.088

Double bond: C7=C12

SMILES: C=C[C@@H]1[C@@H]2CCC[C@H]12

Atoms in the order of the SMILES: C7, C12, C5, C3, C15, C17, C13, C2


H1: at (0.707, -1.834, 3.240)
C2: at (0.168, 0.508, -1.483)
H3: at (0.165, -1.541, -0.575)
H4: at (-0.094, 1.276, -3.418)
H5: at (1.082, 1.664, 2.914)
C6: at (0.273, -0.476, -0.470)
H7: at (-0.723, -1.638, 2.203)
N8: at (0.580, 1.537, 0.325)
H9: at (-1.541, -1.331, -2.684)
H10: at (0.806, -2.228, 1.526)
C11: at (0.493, 0.755, 3.025)
C12: at (0.368, -1.544, 2.248)
C13: at (-0.134, 0.303, -2.931)
H14: at (-2.289, 0.263, -2.740)
H15: at (0.647, -0.314, -3.379)
C16: at (0.554, 0.232, 0.684)
N17: at (0.819, -0.193, 1.976)
H18: at (0.757, 0.315, 3.983)
H19: at (0.763, 2.333, 0.902)
C20: at (-1.493, -0.351, -3.160)
H21: at (-0.572, 1.021, 3.039)
N22: at (0.350, 1.728, -1.003)
H23: at (-1.686, -0.484, -4.223)

Bonds of each atom but hydrogen, with their lengths:
C2: C6 1.416, C13 1.493, N22 1.324
C6: C2 1.416, H3 1.076, C16 1.383
N8: C16 1.354, H19 1.000, N22 1.361
C11: H5 1.089, N17 1.451, H18 1.087, H21 1.098
C12: H1 1.088, H7 1.096, H10 1.087, N17 1.450
C13: C2 1.493, H4 1.089, H15 1.091, C20 1.525
C16: C6 1.383, N8 1.354, N17 1.386
N17: C11 1.451, C12 1.450, C16 1.386
C20: H9 1.091, C13 1.525, H14 1.090, H23 1.089
N22: C2 1.324, N8 1.361

Aromatic bonds: C2:C6, C2:N22, C6:C16, N8:C16, N8:N22

SMILES: CCc1cc(N(C)C)[nH]n1

Atoms in the order of the SMILES: C20, C13, C2, C6, C16, N17, C11, C12, N8, N22


H1: at (0.564, 1.765, 1.291)
N2: at (-2.597, 1.009, -0.878)
C3: at (0.608, -0.297, 0.859)
C4: at (0.548, 0.753, 1.674)
C5: at (-0.621, -0.639, -1.251)
H6: at (0.861, 0.853, -0.921)
H7: at (0.479, 0.626, 2.744)
H8: at (1.475, -0.811, -1.042)
H9: at (0.575, -1.302, 1.259)
C10: at (-1.729, 0.259, -1.045)
S11: at (-0.844, -2.030, -2.051)
C12: at (0.681, -0.185, -0.640)

Bonds of each atom but hydrogen, with their lengths:
N2: C10 1.159
C3: C4 1.331, H9 1.082, C12 1.505
C4: H1 1.082, C3 1.331, H7 1.080
C5: C10 1.441, S11 1.620, C12 1.508
C10: N2 1.159, C5 1.441
S11: C5 1.620
C12: C3 1.505, C5 1.508, H6 1.090, H8 1.088

Double bonds: C3=C4, C5=S11
Triple bond: N2#C10

SMILES: C=CCC(=S)C#N

Atoms in the order of the SMILES: C4, C3, C12, C5, S11, C10, N2


H1: at (-1.742, 1.652, -0.328)
H2: at (-1.773, 1.640, -3.993)
H3: at (-2.481, 0.840, -2.586)
H4: at (-0.845, -0.249, 3.669)
C5: at (-0.174, 0.553, -1.089)
C6: at (0.961, -1.205, 3.634)
H7: at (-1.372, -0.037, -3.639)
H8: at (1.755, -1.178, 5.602)
O9: at (1.924, -1.571, 2.984)
H10: at (0.728, 2.088, -4.071)
N11: at (-0.082, -0.526, 3.079)
C12: at (0.876, 1.446, -3.202)
C13: at (-0.122, -0.208, 1.712)
H14: at (0.755, 0.899, -0.614)
C15: at (-1.578, 0.932, -3.187)
H16: at (2.061, -1.060, -1.143)
C17: at (-0.025, -0.910, -1.404)
C18: at (1.137, -1.557, -1.411)
H19: at (0.729, -2.562, 5.249)
C20: at (0.836, -1.487, 5.111)
H21: at (0.724, -0.585, 1.163)
H22: at (1.722, 1.833, -2.633)
H23: at (1.197, -2.605, -1.668)
N24: at (-1.303, 0.755, -0.191)
H25: at (-0.591, 2.418, -2.003)
H26: at (-0.943, -1.433, -1.648)
C27: at (-0.388, 1.401, -2.356)
C28: at (-1.143, 0.462, 1.165)
H29: at (1.137, 0.449, -3.557)
H30: at (-1.971, 0.789, 1.784)
H31: at (-0.010, -0.985, 5.575)

Bonds of each atom but hydrogen, with their lengths:
C5: H14 1.099, C17 1.504, N24 1.457, C27 1.540
C6: O9 1.218, N11 1.363, C20 1.509
O9: C6 1.218
N11: H4 1.003, C6 1.363, C13 1.404
C12: H10 1.091, H22 1.091, C27 1.522, H29 1.090
C13: N11 1.404, H21 1.077, C28 1.338
C15: H2 1.090, H3 1.089, H7 1.089, C27 1.525
C17: C5 1.504, C18 1.330, H26 1.084
C18: H16 1.083, C17 1.330, H23 1.081
C20: C6 1.509, H8 1.087, H19 1.089, H31 1.088
N24: H1 1.008, C5 1.457, C28 1.396
C27: C5 1.540, C12 1.522, C15 1.525, H25 1.095
C28: C13 1.338, N24 1.396, H30 1.084

Double bonds: C6=O9, C13=C28, C17=C18

C5 [C@H]: H14, N24, C27 anticlockwise seen from C17
C28=C13 E: N24 and N11 on opposite sides

SMILES: C=C[C@H](N/C=C/NC(C)=O)C(C)C

Atoms in the order of the SMILES: C18, C17, C5, N24, C28, C13, N11, C6, C20, O9, C27, C12, C15


H1: at (-1.944, -0.602, -1.630)
C2: at (2.222, 1.136, -1.733)
C3: at (-1.007, 1.851, 0.712)
H4: at (1.606, -0.955, -0.404)
H5: at (-2.017, -0.726, 3.295)
H6: at (0.070, -2.710, 0.429)
H7: at (2.932, 1.743, -2.287)
H8: at (1.865, -2.084, -1.741)
H9: at (-0.434, -1.987, 2.050)
H10: at (-0.027, -0.793, -3.004)
C11: at (1.515, -1.083, -1.487)
H12: at (-1.031, 2.018, -0.364)
C13: at (-1.017, -0.905, 0.317)
H14: at (-1.959, 1.028, 3.439)
C15: at (-0.421, -1.913, 0.972)
P16: at (-2.031, 0.380, 1.127)
H17: at (0.029, 1.727, 1.031)
H18: at (1.210, 1.502, -1.926)
C19: at (-1.564, 0.175, 2.886)
H20: at (-1.431, 2.729, 1.200)
H21: at (-0.483, 0.134, 3.026)
H22: at (2.426, 1.228, -0.662)
O23: at (2.388, -0.196, -2.164)
C24: at (0.097, -0.896, -1.931)
C25: at (-0.990, -0.805, -1.153)

Bonds of each atom but hydrogen, with their lengths:
C2: H7 1.086, H18 1.093, H22 1.094, O23 1.410
C3: H12 1.089, P16 1.840, H17 1.091, H20 1.090
C11: H4 1.094, H8 1.090, O23 1.417, C24 1.498
C13: C15 1.342, P16 1.826, C25 1.474
C15: H6 1.082, H9 1.081, C13 1.342
P16: C3 1.840, C13 1.826, C19 1.831
C19: H5 1.088, H14 1.091, P16 1.831, H21 1.091
O23: C2 1.410, C11 1.417
C24: H10 1.085, C11 1.498, C25 1.340
C25: H1 1.086, C13 1.474, C24 1.340

Double bonds: C13=C15, C24=C25

C25=C24 Z: C13 and C11 on the same side

SMILES: C=C(/C=C\COC)P(C)C

Atoms in the order of the SMILES: C15, C13, C25, C24, C11, O23, C2, P16, C3, C19